# Acidities of N=CCB(O)O (computed, isolated molecules, 298.15 K, machine-learned potential, ±0.018 eV)

| ion formed | atom | deprotonation enthalpy (eV) |
| --- | --- | --- |
| N=CCB([O-])O | O | 15.453 |